# Computed isomers (isolated molecules, 298.15 K, machine-learned potential, ±1 kJ/mol)

## C7H9F3O3

isomer	relative enthalpy (kJ/mol)
C=C[C@H](O)OC/C=C\OC(F)(F)F	1.8
C=C[C@H](O)OC/C=C/OC(F)(F)F	0.0

## C11H14O2

isomer	relative enthalpy (kJ/mol)
Cc1ccc([C@H]2O[C@H]2CCO)cc1	2.0
Cc1ccc([C@H]2O[C@@H]2CCO)cc1	0.0

## C8H9NO2S

isomer	relative enthalpy (kJ/mol)
N/C(O)=C\C(=O)Cc1cccs1	24.4
N/C(O)=C/C(=O)Cc1cccs1	0.0

## C14H24OS

isomer	relative enthalpy (kJ/mol)
C1CSCC[C@H]2C[C@H]3CCOC[C@H]3C[C@@H]2C1	29.3
C1CSCC[C@H]2C[C@H]3CCOC[C@H]3C[C@H]2C1	21.4
C1CSCC[C@H]2C[C@H]3CCOC[C@@H]3C[C@H]2C1	4.3
C1CSCC[C@H]2C[C@H]3CCOC[C@@H]3C[C@@H]2C1	0.0